Calculated effects of one substituent (isolated molecules, 298.15 K, from a machine-learned potential, ±0.6 kcal/mol)

Bond dissociation enthalpy:

| substituent | molecule | product | bond dissociation enthalpy (kcal/mol) |
| --- | --- | --- | --- |
| methoxy | COC(N)C(=O)OCc1ccccc1 | COC(N)[C]=O + [O]Cc1ccccc1 | 99.9 |
| methylsulfonyl | CS(=O)(=O)C(N)C(=O)OCc1ccccc1 | CS(=O)(=O)C(N)[C]=O + [O]Cc1ccccc1 | 102.8 |
| ethynyl | C#CC(N)C(=O)OCc1ccccc1 | C#CC(N)[C]=O + [O]Cc1ccccc1 | 99.9 |
| acetyl | CC(=O)C(N)C(=O)OCc1ccccc1 | CC(=O)C(N)[C]=O + [O]Cc1ccccc1 | 100.6 |
| bromo | NC(Br)C(=O)OCc1ccccc1 | NC(Br)[C]=O + [O]Cc1ccccc1 | 101.8 |
| acetamido | CC(=O)NC(N)C(=O)OCc1ccccc1 | CC(=O)NC(N)[C]=O + [O]Cc1ccccc1 | 100.6 |
| cyano | N#CC(N)C(=O)OCc1ccccc1 | N#CC(N)[C]=O + [O]Cc1ccccc1 | 101.4 |
| methylthio | CSC(N)C(=O)OCc1ccccc1 | CSC(N)[C]=O + [O]Cc1ccccc1 | 100.6 |

Deprotonation enthalpy:

| substituent | molecule | product | deprotonation enthalpy (kcal/mol) |
| --- | --- | --- | --- |
| H | NCC(=O)NCOc1ccccc1 | N[CH-]C(=O)NCOc1ccccc1 | 368.2 |
| carbamoyl | NC(=O)C(N)C(=O)NCOc1ccccc1 | NC(=O)[C-](N)C(=O)NCOc1ccccc1 | 342.8 |
| trimethylsilyl | C[Si](C)(C)C(N)C(=O)NCOc1ccccc1 | C[Si](C)(C)[C-](N)C(=O)NCOc1ccccc1 | 361.7 |
| cyclopropyl | NC(C(=O)NCOc1ccccc1)C1CC1 | N[C-](C(=O)NCOc1ccccc1)C1CC1 | 365.1 |
| methoxycarbonyl | COC(=O)C(N)C(=O)NCOc1ccccc1 | COC(=O)[C-](N)C(=O)NCOc1ccccc1 | 341.8 |
| 2-thienyl | NC(C(=O)NCOc1ccccc1)c1cccs1 | N[C-](C(=O)NCOc1ccccc1)c1cccs1 | 350.9 |
| 2-hydroxyethyl | NC(CCO)C(=O)NCOc1ccccc1 | N[C-](CCO)C(=O)NCOc1ccccc1 | 360.5 |
| cyanomethyl | N#CCC(N)C(=O)NCOc1ccccc1 | N#CC[C-](N)C(=O)NCOc1ccccc1 | 354.4 |

Hydrolysis of the C(=O)-N bond with O:

| substituent | molecule | product | reaction enthalpy (kcal/mol) |
| --- | --- | --- | --- |
| acetyl | CC(=O)CNC(=O)OCC(C)C | CC(=O)CN + CC(C)COC(=O)O | 8.7 |
| hydroxy | CC(C)COC(=O)NCO | CC(C)COC(=O)O + NCO | 8.5 |
| hydroxymethyl | CC(C)COC(=O)NCCO | CC(C)COC(=O)O + NCCO | 8.1 |
| amino | CC(C)COC(=O)NCN | CC(C)COC(=O)O + NCN | 9.1 |
| vinyl | C=CCNC(=O)OCC(C)C | C=CCN + CC(C)COC(=O)O | 8.1 |
| bromo | CC(C)COC(=O)NCBr | CC(C)COC(=O)O + NCBr | 4.5 |
| methylsulfonyl | CC(C)COC(=O)NCS(C)(=O)=O | CC(C)COC(=O)O + CS(=O)(=O)CN | 7.8 |
| mercapto | CC(C)COC(=O)NCS | CC(C)COC(=O)O + NCS | 7.9 |